Reaction thermochemistry (computed, isolated molecules, 298.15 K, from a machine-learned potential, ±2 kJ/mol)

reaction,ΔH (kJ/mol),Gibbs energy of reaction (kJ/mol)
O=C(CO)OCCO + ClCl = O=C(CO)OCC(O)Cl + Cl,-136,-130
O=C(CO)OCCl + ClCl = O=C(OCCl)C(O)Cl + Cl,-123,-119
O=C(CO)OCF + ClCl = O=C(CO)OC(F)Cl + Cl,-117,-115
O=C(CO)OCS = O=CC(=O)OCS + [H][H],110,73
O=C(COO)OCCl + O = O=C(O)COO + OCCl,-5,-10
O=C(CS)OCBr + ClCl = O=C(OCBr)C(S)Cl + Cl,-102,-98